Proton affinities (computed, isolated molecules, 298.15 K, ±2 kJ/mol)

N#CC1CCC([SiH3])C1:

| ion formed | atom | proton affinity (kJ/mol) |
| --- | --- | --- |
| [NH+]#CC1CCC([SiH3])C1 | N | 813.8 |

O=C(O)c1cc(F)oc1O:

| ion formed | atom | proton affinity (kJ/mol) |
| --- | --- | --- |
| OC(=[OH+])c1cc(F)oc1O | O | 816.7 |

Cc1ccc(COC(=O)OC[SiH3])cc1:

| ion formed | atom | proton affinity (kJ/mol) |
| --- | --- | --- |
| Cc1ccc(COC(=[OH+])OC[SiH3])cc1 | O | 860.1 |
| Cc1ccc(C[OH+]C(=O)OC[SiH3])cc1 | O | 782.2 |
| Cc1ccc(COC(=O)[OH+]C[SiH3])cc1 | O | 770.4 |

CCc1cccc(C(=O)NCC=O)c1:

| ion formed | atom | proton affinity (kJ/mol) |
| --- | --- | --- |
| CCc1cccc(C(=[OH+])NCC=O)c1 | O | 910.5 |

O=NOCC(O)CF:

| ion formed | atom | proton affinity (kJ/mol) |
| --- | --- | --- |
| O=NOCC([OH2+])CF | O | 776.5 |

O=C(CCl)Nc1ncc[nH]1:

| ion formed | atom | proton affinity (kJ/mol) |
| --- | --- | --- |
| O=C(CCl)Nc1[nH]cc[nH+]1 | N | 941.4 |
| [OH+]=C(CCl)Nc1ncc[nH]1 | O | 837.2 |

NC(=O)CC1CCC(CCO)NC1:

| ion formed | atom | proton affinity (kJ/mol) |
| --- | --- | --- |
| NC(=O)CC1CCC(CCO)[NH2+]C1 | N | 1016.1 |

CC(=O)c1cc(CO)n[nH]1:

| ion formed | atom | proton affinity (kJ/mol) |
| --- | --- | --- |
| CC(=O)c1cc(CO)[nH+][nH]1 | N | 907.9 |
| CC(=O)c1cc(C[OH2+])n[nH]1 | O | 807.5 |